Relaxed molecules: computed positions (Å); atoms in the order of the SMILES, hydrogens last

23
C10H8F3NO
O -2.283 1.894 1.019
C -1.586 0.947 1.258
N -1.792 -0.205 1.975
C -0.519 -0.817 1.614
C 0.325 -1.180 2.803
F 1.543 -1.603 2.373
F -0.248 -2.211 3.475
C -0.150 0.508 0.896
C 0.208 0.444 -0.560
C -0.326 1.363 -1.462
C 0.023 1.317 -2.808
C 0.909 0.343 -3.229
F 1.245 0.290 -4.528
C 1.459 -0.581 -2.361
C 1.103 -0.523 -1.019
H -2.641 -0.611 2.333
H -0.599 -1.677 0.949
H 0.466 -0.354 3.500
H 0.587 1.085 1.460
H -1.022 2.112 -1.111
H -0.383 2.018 -3.520
H 2.148 -1.325 -2.733
H 1.531 -1.235 -0.326

Bonds of each atom but hydrogen, with their lengths:
O1: C2 1.200
C2: O1 1.200, N3 1.372, C8 1.545
N3: C2 1.372, C4 1.458, H16 1.007
C4: N3 1.458, C5 1.503, C8 1.552, H17 1.090
C5: C4 1.503, F6 1.359, F7 1.358, H18 1.090
F6: C5 1.359
F7: C5 1.358
C8: C2 1.545, C4 1.552, C9 1.501, H19 1.093
C9: C8 1.501, C10 1.394, C15 1.395
C10: C9 1.394, C11 1.391, H20 1.081
C11: C10 1.391, C12 1.382, H21 1.079
C12: C11 1.382, F13 1.343, C14 1.382
F13: C12 1.343
C14: C12 1.382, C15 1.390, H22 1.080
C15: C9 1.395, C14 1.390, H23 1.082

Double bond: O1=C2
Aromatic bonds: C9:C10, C9:C15, C10:C11, C11:C12, C12:C14, C14:C15

SMILES: O=C1N[C@H](C(F)F)[C@H]1c1ccc(F)cc1

26
C8H10NO6P
C 0.607 0.853 3.091
O -0.770 0.575 3.392
P -1.791 0.601 2.206
O -1.844 1.817 1.400
O -3.143 0.229 2.926
O -1.408 -0.707 1.415
C -1.763 -0.824 0.021
C -0.545 -0.623 -0.833
C -0.072 0.667 -1.080
C 1.068 0.859 -1.846
C 1.715 -0.254 -2.362
N 2.921 -0.056 -3.179
O 3.466 -1.050 -3.634
O 3.305 1.091 -3.351
C 1.268 -1.546 -2.140
C 0.128 -1.721 -1.364
H 0.696 1.826 2.614
H 1.007 0.077 2.441
H 1.132 0.848 4.039
H -3.705 1.002 3.021
H -2.529 -0.092 -0.225
H -2.165 -1.826 -0.104
H -0.597 1.513 -0.655
H 1.455 1.845 -2.051
H 1.803 -2.379 -2.565
H -0.239 -2.720 -1.172

Bonds of each atom but hydrogen, with their lengths:
C1: O2 1.437, H17 1.087, H18 1.088, H19 1.084
O2: C1 1.437, P3 1.565
P3: O2 1.565, O4 1.460, O5 1.576, O6 1.576
O4: P3 1.460
O5: P3 1.576, H20 0.960
O6: P3 1.576, C7 1.443
C7: O6 1.443, C8 1.501, H21 1.088, H22 1.087
C8: C7 1.501, C9 1.396, C16 1.393
C9: C8 1.396, C10 1.387, H23 1.083
C10: C9 1.387, C11 1.387, H24 1.079
C11: C10 1.387, N12 1.470, C15 1.385
N12: C11 1.470, O13 1.222, O14 1.222
O13: N12 1.222
O14: N12 1.222
C15: C11 1.385, C16 1.390, H25 1.077
C16: C8 1.393, C15 1.390, H26 1.081

Double bonds: P3=O4, N12=O13
Aromatic bonds: C8:C9, C8:C16, C9:C10, C10:C11, C11:C15, C15:C16

SMILES: CO[P@](=O)(O)OCc1ccc([N+](=O)[O-])cc1

25
C6H15NO2Si
C 2.188 1.130 -1.372
C 0.896 0.417 -1.045
C -0.346 1.166 -1.496
Si -0.515 1.363 -3.354
O 0.883 0.286 0.401
C 0.111 -0.687 0.903
O -0.532 -1.453 0.224
C 0.158 -0.696 2.408
C -0.751 -1.751 3.007
N -2.147 -1.435 2.715
H 2.185 2.134 -0.950
H 3.037 0.584 -0.967
H 2.313 1.211 -2.451
H 0.892 -0.591 -1.461
H -1.229 0.628 -1.146
H -0.358 2.153 -1.029
H -0.302 0.064 -4.022
H 0.473 2.325 -3.883
H -1.868 1.856 -3.671
H -0.130 0.295 2.757
H 1.197 -0.854 2.705
H -0.443 -2.737 2.644
H -0.620 -1.743 4.089
H -2.760 -2.030 3.255
H -2.329 -1.634 1.739

Bonds of each atom but hydrogen, with their lengths:
C1: C2 1.511, H11 1.089, H12 1.088, H13 1.089
C2: C1 1.511, C3 1.519, O5 1.452, H14 1.090
C3: C2 1.519, Si4 1.876, H15 1.092, H16 1.092
Si4: C3 1.876, H17 1.476, H18 1.477, H19 1.474
O5: C2 1.452, C6 1.340
C6: O5 1.340, O7 1.209, C8 1.506
O7: C6 1.209
C8: C6 1.506, C9 1.516, H20 1.089, H21 1.092
C9: C8 1.516, N10 1.461, H22 1.095, H23 1.090
N10: C9 1.461, H24 1.011, H25 1.013

Double bond: C6=O7

SMILES: C[C@H](C[SiH3])OC(=O)CCN

15
C4H6N2O2S
C -2.716 0.199 -1.182
C -1.675 -0.614 -1.013
N -0.526 -0.221 -0.326
C 0.539 -1.013 -0.128
S 0.722 -2.575 -0.632
N 1.584 -0.420 0.584
C 1.654 0.847 1.084
O 0.800 1.703 1.002
O 2.832 1.030 1.701
H -2.724 1.209 -0.794
H -3.582 -0.147 -1.721
H -1.639 -1.625 -1.387
H -0.469 0.718 0.054
H 2.375 -1.026 0.728
H 2.824 1.936 2.031

Bonds of each atom but hydrogen, with their lengths:
C1: C2 1.332, H10 1.082, H11 1.077
C2: C1 1.332, N3 1.395, H12 1.079
N3: C2 1.395, C4 1.342, H13 1.015
C4: N3 1.342, S5 1.651, N6 1.397
S5: C4 1.651
N6: C4 1.397, C7 1.364, H14 1.007
C7: N6 1.364, O8 1.212, O9 1.342
O8: C7 1.212
O9: C7 1.342, H15 0.964

Double bonds: C1=C2, C4=S5, C7=O8

SMILES: C=CNC(=S)NC(=O)O

16
C5H6ClNO3
N -2.335 -0.588 0.337
C -1.147 -0.463 0.987
O -0.940 -0.925 2.089
C -0.108 0.393 0.289
C 1.259 0.320 0.961
O 2.185 0.773 -0.045
C 1.655 0.644 -1.278
O 2.221 0.949 -2.283
C 0.244 0.070 -1.154
Cl 0.353 -1.690 -1.440
H -2.991 -1.240 0.729
H -2.388 -0.428 -0.652
H -0.461 1.428 0.307
H 1.354 0.974 1.819
H 1.506 -0.700 1.247
H -0.408 0.484 -1.914

Bonds of each atom but hydrogen, with their lengths:
N1: C2 1.360, H11 1.005, H12 1.003
C2: N1 1.360, O3 1.213, C4 1.516
O3: C2 1.213
C4: C2 1.516, C5 1.525, C9 1.520, H13 1.094
C5: C4 1.525, O6 1.440, H14 1.083, H15 1.088
O6: C5 1.440, C7 1.348
C7: O6 1.348, O8 1.193, C9 1.528
O8: C7 1.193
C9: C4 1.520, C7 1.528, Cl10 1.786, H16 1.084
Cl10: C9 1.786

Double bonds: C2=O3, C7=O8

SMILES: NC(=O)[C@H]1COC(=O)[C@H]1Cl

15
C6H7NS
C 1.575 1.681 0.861
C 1.493 0.355 0.768
C 0.325 -0.389 0.191
C -0.748 0.447 -0.412
C -2.037 0.283 -0.123
S 1.060 -1.498 -1.104
C -0.290 -2.474 -1.374
N -1.219 -3.148 -1.557
H 2.440 2.146 1.309
H 0.784 2.327 0.512
H 2.301 -0.264 1.142
H -0.091 -1.063 0.941
H -0.434 1.180 -1.145
H -2.799 0.885 -0.596
H -2.362 -0.466 0.587

Bonds of each atom but hydrogen, with their lengths:
C1: C2 1.332, H9 1.079, H10 1.079
C2: C1 1.332, C3 1.500, H11 1.084
C3: C2 1.500, C4 1.488, S6 1.857, H12 1.091
C4: C3 1.488, C5 1.331, H13 1.083
C5: C4 1.331, H14 1.080, H15 1.082
S6: C3 1.857, C7 1.688
C7: S6 1.688, N8 1.162
N8: C7 1.162

Double bonds: C1=C2, C4=C5
Triple bond: C7#N8

SMILES: C=CC(C=C)SC#N